Computed forces (±0.2 kcal/mol/Å), one bond to hydrogen stretched or pressed. Atoms in the order of the SMILES, hydrogens last

molecule,bond,relaxed length (Å),length (Å),"force on H, away from its neighbour (kcal/mol/Å)",energy above the relaxed shape (kcal/mol)
C=C[SiH2]OCS(C)(=O)=O,C5–H15,1.095,1.007,83.4,3.3
CC(=O)c1cccc(/C=C/CC(=O)O)c1,C6–H20,1.080,1.296,-96.5,12.7
C#Cc1ccc(COC)o1,C7–H14,1.089,1.002,85.9,3.4
CC(=O)CCC(=O)OCCO,C9–H19,1.086,0.956,150.2,8.6
C#CCC(=O)CC1CC1,C3–H12,1.092,1.006,84.7,3.4
N#C/C=C/C=N/C(N)=O,C3–H10,1.081,0.995,90.4,3.6
C/C(=C\CC(=O)O)CCO,O10–H22,0.965,1.157,-112.3,13.6
C=C(C)[C@@H](Br)CC(=O)OC,C3–H13,1.091,1.003,84.6,3.4